Weakest bonds of unstable molecules (calculated, gas phase, 298.15 K, machine-learned potential, ±1.9 kJ/mol)

| molecule | weakest bond | bond dissociation enthalpy (kJ/mol) |
| --- | --- | --- |
| C=COOC | O-O | 69 |
| O=C(C=CCCl)OO | O-O | 194 |
| CCCC(=O)OOC | O-O | 153 |
| O=CC1CCN([N+](=O)[O-])C1 | N-N | 192 |